Reaction enthalpies from bond strengths, computed (isolated molecules, 298.15 K, bond dissociation enthalpies in kcal/mol, ±0.5 kcal/mol)

N#Cc1cnc(Br)cn1 + chlorine, ClCl -> hydrogen chloride, Cl + N#Cc1ncc(Br)nc1Cl; broken H-C in N#Cc1cnc(Br)cn1 109.7, Cl-Cl in chlorine, ClCl 57.8; formed H-Cl in hydrogen chloride, Cl 103.0, C-Cl in N#Cc1ncc(Br)nc1Cl 92.1; ΔH 167.5 - 195.1 = -27.6 kcal/mol

N#Cc1cnc(N)cn1 + hydrogen fluoride, F -> N#Cc1cnc(F)cn1 + ammonia, N; broken C-N in N#Cc1cnc(N)cn1 108.2, F-H in hydrogen fluoride, F 136.3; formed C-F in N#Cc1cnc(F)cn1 125.3, N-H in ammonia, N 107.2; ΔH 244.5 - 232.5 = 12.0 kcal/mol